## Conformers (calculated, gas phase, atoms numbered as in the SMILES, hydrogens last, ±0.4 kJ/mol)

### COC[C@@H](C)C(=O)O

conformer  shape                                                                                                    energy above the lowest (kJ/mol)
1          C1-O2-C3-C4 172°; O2-C3-C4-C5 174°; C3-C4-C6-O7 -42°; C4-C6-O8-H18 178°                                  0.00
2          C1-O2-C3-C4 -180°; O2-C3-C4-C5 64°; C3-C4-C6-O7 -15°; C4-C6-O8-H18 178°                                  0.76
3          C1-O2-C3-C4 -177°; O2-C3-C4-C5 -65°; C3-C4-C6-O7 -127°; C4-C6-O8-H18 180°                                0.86
4          C1-O2-C3-C4 176°; O2-C3-C4-C5 170°; C3-C4-C6-O7 -137°; C4-C6-O8-H18 -5°; hydrogen bond O8-H···O2 1.79 Å  1.04
5          C1-O2-C3-C4 175°; O2-C3-C4-C5 180°; C3-C4-C6-O7 133°; C4-C6-O8-H18 -179°                                 2.67

### CC(C)(C)c1nc(S(C)(=O)=O)cnc1/C=N/c1cncnn1

conformer  shape                                                                           energy above the lowest (kJ/mol)
1          C1-C2-C5-N6 136°; N6-C7-S8-C9 50°; N13-C14-C15-N16 137°; C15-N16-C17-C18 147°   0.00
2          C1-C2-C5-N6 135°; N6-C7-S8-C9 46°; N13-C14-C15-N16 124°; C15-N16-C17-C18 145°   0.19
3          C1-C2-C5-N6 127°; N6-C7-S8-C9 49°; N13-C14-C15-N16 -36°; C15-N16-C17-C18 -150°  0.49

### CC(C)(C)c1nc(S(C)(=O)=O)cnc1/C=N\c1cncnn1

conformer  shape                                                                            energy above the lowest (kJ/mol)
1          C1-C2-C5-N6 -14°; N6-C7-S8-C9 53°; N13-C14-C15-N16 49°; C15-N16-C17-C18 -131°    0.00
2          C1-C2-C5-N6 -174°; N6-C7-S8-C9 -53°; N13-C14-C15-N16 -62°; C15-N16-C17-C18 132°  1.69
3          C1-C2-C5-N6 108°; N6-C7-S8-C9 -50°; N13-C14-C15-N16 50°; C15-N16-C17-C18 -133°   3.63

### COC(=O)/C=C\N(C)C

conformer  shape                                                energy above the lowest (kJ/mol)
1          C1-O2-C3-O4 -1°; O2-C3-C5-C6 172°; C5-C6-N7-C8 164°  0.00
2          C1-O2-C3-O4 -2°; O2-C3-C5-C6 -23°; C5-C6-N7-C8 -14°  11.18

### CC(=O)N[C@@H]1S[C@@H]([Si](C)(C)C)[C@@H](C)c2cc[nH]c21

conformer  shape                                                                                    energy above the lowest (kJ/mol)
1          C1-C2-N4-C5 175°; C2-N4-C5-S6 -160°; S6-C7-Si8-C9 46°; hydrogen bond N17-H···O3 2.05 Å   0.00
2          C1-C2-N4-C5 173°; C2-N4-C5-S6 -158°; S6-C7-Si8-C9 167°; hydrogen bond N17-H···O3 2.05 Å  0.03
3          C1-C2-N4-C5 -179°; C2-N4-C5-S6 -162°; S6-C7-Si8-C9 80°; hydrogen bond N17-H···O3 2.09 Å  12.74
4          C1-C2-N4-C5 173°; C2-N4-C5-S6 -85°; S6-C7-Si8-C9 168°                                    14.60
5          C1-C2-N4-C5 172°; C2-N4-C5-S6 -106°; S6-C7-Si8-C9 46°                                    14.86

### CC(=O)N[C@@H]1S[C@H]([Si](C)(C)C)[C@H](C)c2cc[nH]c21

conformer  shape                                                                                     energy above the lowest (kJ/mol)
1          C1-C2-N4-C5 -180°; C2-N4-C5-S6 -162°; S6-C7-Si8-C9 -46°; hydrogen bond N17-H···O3 2.08 Å  0.00
2          C1-C2-N4-C5 171°; C2-N4-C5-S6 -158°; S6-C7-Si8-C9 -86°; hydrogen bond N17-H···O3 2.00 Å   2.17